Computed reaction enthalpies from bond strengths (gas phase, 298.15 K, bond dissociation enthalpies in kcal/mol, ±0.6 kcal/mol):

c1ccc(-c2cc3ccccc3o2)cc1 + OO → Oc1ccc2cc(-c3ccccc3)oc2c1 + O: ΔH -66.4 kcal/mol
  broken: C-H in c1ccc(-c2cc3ccccc3o2)cc1 113.1, O-O in OO 50.1
  formed: C-O in Oc1ccc2cc(-c3ccccc3)oc2c1 111.0, H-O in O 118.6